## Computed reaction enthalpies from bond strengths (isolated molecules, 298.15 K, bond dissociation enthalpies in kcal/mol, machine-learned potential, ±0.6 kcal/mol)

COCC(=O)Nc1cccc(N(C)C)c1 + CCl (chloromethane) → CN(C)C (trimethylamine) + COCC(=O)Nc1cccc(Cl)c1: ΔH 3.2 kcal/mol
  broken: N-C in COCC(=O)Nc1cccc(N(C)C)c1 95.2, C-Cl in CCl (chloromethane) 83.6
  formed: N-C in CN(C)C (trimethylamine) 78.8, C-Cl in COCC(=O)Nc1cccc(Cl)c1 96.8

CC#CCC(=O)OC(C)C + BrBr (bromine) → CC#CCC(=O)OC(C)Br + CBr (bromomethane): ΔH -3.2 kcal/mol
  broken: C-C in CC#CCC(=O)OC(C)C 89.8, Br-Br in BrBr (bromine) 46.0
  formed: C-Br in CC#CCC(=O)OC(C)Br 68.8, C-Br in CBr (bromomethane) 70.2

COC(=O)COC=CS(C)=O + ClCl (chlorine) → Cl (hydrogen chloride) + COC(=O)COC=CS(=O)CCl: ΔH -25.6 kcal/mol
  broken: H-C in COC(=O)COC=CS(C)=O 102.5, Cl-Cl in ClCl (chlorine) 57.8
  formed: H-Cl in Cl (hydrogen chloride) 103.0, C-Cl in COC(=O)COC=CS(=O)CCl 82.9

CCCC=NCCl + C (methane) → CCCC (butane) + C=NCCl: ΔH 9.2 kcal/mol
  broken: C-C in CCCC=NCCl 92.0, C-H in C (methane) 104.7
  formed: C-C in CCCC (butane) 89.4, C-H in C=NCCl 98.1

COc1cccc(NC(=O)CSC)c1 + C (methane) → COc1cccc(C)c1 + CSCC(N)=O: ΔH 1.2 kcal/mol
  broken: C-N in COc1cccc(NC(=O)CSC)c1 112.7, C-H in C (methane) 104.7
  formed: C-C in COc1cccc(C)c1 102.9, N-H in CSCC(N)=O 113.3

CCOC1(S)CNCC(S(N)(=O)=O)C1(Cc1nnsn1)C(=O)O + C (methane) → COC1(S)CNCC(S(N)(=O)=O)C1(Cc1nnsn1)C(=O)O + CC (ethane): ΔH 5.9 kcal/mol
  broken: O-C in CCOC1(S)CNCC(S(N)(=O)=O)C1(Cc1nnsn1)C(=O)O 82.4, C-H in C (methane) 104.7
  formed: O-C in COC1(S)CNCC(S(N)(=O)=O)C1(Cc1nnsn1)C(=O)O 80.2, C-H in CC (ethane) 101.0